# Calculated conformers (gas phase, atoms numbered as in the SMILES, hydrogens last, from a machine-learned potential, ±0.4 kJ/mol)

## Cc1nnnc(C(=O)OCNO)c1Br

conformer: shape | relative energy (kJ/mol)
1: N5-C6-C7-O8 -77°; C6-C7-O9-C10 178°; C7-O9-C10-N11 72°; O9-C10-N11-O12 58°; C10-N11-O12-H21 126° | 0.00
2: N5-C6-C7-O8 -121°; C6-C7-O9-C10 -177°; C7-O9-C10-N11 -178°; O9-C10-N11-O12 64°; C10-N11-O12-H21 125° | 2.68
3: N5-C6-C7-O8 -117°; C6-C7-O9-C10 -179°; C7-O9-C10-N11 -170°; O9-C10-N11-O12 64°; C10-N11-O12-H21 124° | 2.79
4: N5-C6-C7-O8 75°; C6-C7-O9-C10 -179°; C7-O9-C10-N11 174°; O9-C10-N11-O12 62°; C10-N11-O12-H21 124° | 5.66
5: N5-C6-C7-O8 -119°; C6-C7-O9-C10 -177°; C7-O9-C10-N11 -180°; O9-C10-N11-O12 -63°; C10-N11-O12-H21 -124° | 5.76

## CC#CCSSCCCl

1: C3-C4-S5-S6 74°; C4-S5-S6-C7 -81°; S5-S6-C7-C8 -59°; S6-C7-C8-Cl9 178° | 0.00
2: C3-C4-S5-S6 73°; C4-S5-S6-C7 -85°; S5-S6-C7-C8 114°; S6-C7-C8-Cl9 -180° | 2.20
3: C3-C4-S5-S6 180°; C4-S5-S6-C7 -86°; S5-S6-C7-C8 -70°; S6-C7-C8-Cl9 179° | 4.46
4: C3-C4-S5-S6 70°; C4-S5-S6-C7 -88°; S5-S6-C7-C8 -62°; S6-C7-C8-Cl9 -66° | 5.72
5: C3-C4-S5-S6 -62°; C4-S5-S6-C7 -86°; S5-S6-C7-C8 -69°; S6-C7-C8-Cl9 178° | 5.75

## N#Cc1ccc([C@H]2C=CCC[C@H]2Br)cc1

1: C5-C6-C7-C8 143° | 0.00
2: C5-C6-C7-C8 -33° | 0.03
3: C5-C6-C7-C8 -136° | 12.93

## CS/C(=C/C#N)OB(O)O/N=C(/c1nn[nH]n1)[N+](=O)[O-]

1: C1-S2-C3-C4 -143°; S2-C3-O7-B8 -123°; C3-O7-B8-O9 -168°; O7-B8-O9-H25 -179°; O7-B8-O10-N11 180° | 0.00
2: C1-S2-C3-C4 -148°; S2-C3-O7-B8 -120°; C3-O7-B8-O9 11°; O7-B8-O9-H25 -179°; O7-B8-O10-N11 -178° | 1.35
3: C1-S2-C3-C4 -151°; S2-C3-O7-B8 -122°; C3-O7-B8-O9 13°; O7-B8-O9-H25 -177°; O7-B8-O10-N11 4° | 11.87
4: C1-S2-C3-C4 144°; S2-C3-O7-B8 -107°; C3-O7-B8-O9 6°; O7-B8-O9-H25 -177°; O7-B8-O10-N11 5° | 12.81

## CS/C(=C\C#N)OB(O)O/N=C(/c1nn[nH]n1)[N+](=O)[O-]

1: C1-S2-C3-C4 -155°; S2-C3-O7-B8 -99°; C3-O7-B8-O9 -176°; O7-B8-O9-H25 -180°; O7-B8-O10-N11 178° | 0.00
2: C1-S2-C3-C4 -160°; S2-C3-O7-B8 126°; C3-O7-B8-O9 -179°; O7-B8-O9-H25 180°; O7-B8-O10-N11 -180° | 2.44
3: C1-S2-C3-C4 -158°; S2-C3-O7-B8 -132°; C3-O7-B8-O9 1°; O7-B8-O9-H25 178°; O7-B8-O10-N11 -179° | 2.47
4: C1-S2-C3-C4 172°; S2-C3-O7-B8 -66°; C3-O7-B8-O9 166°; O7-B8-O9-H25 -3°; O7-B8-O10-N11 -17° | 9.87

## CS/C(=C\C#N)OB(O)O/N=C(\c1nn[nH]n1)[N+](=O)[O-]

1: C1-S2-C3-C4 -153°; S2-C3-O7-B8 -100°; C3-O7-B8-O9 176°; O7-B8-O9-H25 -179°; O7-B8-O10-N11 177°; hydrogen bond N16-H···N6 2.30 Å | 0.00
2: C1-S2-C3-C4 158°; S2-C3-O7-B8 -90°; C3-O7-B8-O9 169°; O7-B8-O9-H25 179°; O7-B8-O10-N11 174° | 2.87
3: C1-S2-C3-C4 -41°; S2-C3-O7-B8 -69°; C3-O7-B8-O9 169°; O7-B8-O9-H25 178°; O7-B8-O10-N11 -180° | 14.69
4: C1-S2-C3-C4 41°; S2-C3-O7-B8 -51°; C3-O7-B8-O9 -7°; O7-B8-O9-H25 -180°; O7-B8-O10-N11 -2° | 32.30